## Conformers of c1coc(O[C@H]2C[C@H]3CC[C@H]4CCCC[C@]432)c1 (calculated, isolated molecules, atoms numbered as in the SMILES, hydrogens last, from a machine-learned potential, ±0.4 kJ/mol)

conformer,shape,ΔE (kJ/mol)
1,O3-C4-O5-C6 177°; C4-O5-C6-C7 175°; C10 on C11 axial; C6 on C16 axial; C8 on C16 equatorial,0.0
2,O3-C4-O5-C6 -9°; C4-O5-C6-C7 -176°; C10 on C11 axial; C6 on C16 axial; C8 on C16 equatorial,4.7
3,O3-C4-O5-C6 -180°; C4-O5-C6-C7 72°; C10 on C11 axial; C6 on C16 axial; C8 on C16 equatorial,4.8
4,O3-C4-O5-C6 51°; C4-O5-C6-C7 62°; C10 on C11 axial; C6 on C16 axial; C8 on C16 equatorial,9.1